Conformers (computed, isolated molecules, atoms numbered as in the SMILES, hydrogens last, ±0.1 kcal/mol)

O=C1[C@H]([C@@H]2CO2)CC[C@H]1[N+](=O)[O-]:

conformer: shape | energy above the lowest (kcal/mol)
- 1: C2-C3-C4-C5 36°; C8-C9-N10-O11 64° | 0.00
- 2: C2-C3-C4-C5 23°; C8-C9-N10-O11 -140° | 0.45
- 3: C2-C3-C4-C5 -95°; C8-C9-N10-O11 -99° | 2.01
- 4: C2-C3-C4-C5 -89°; C8-C9-N10-O11 -128° | 2.02
- 5: C2-C3-C4-C5 156°; C8-C9-N10-O11 -126° | 3.03

O=C1[C@@H]([C@H]2CO2)CC[C@H]1[N+](=O)[O-]:

- 1: C2-C3-C4-C5 97°; C8-C9-N10-O11 47° | 0.00
- 2: C2-C3-C4-C5 81°; C8-C9-N10-O11 -113° | 0.13
- 3: C2-C3-C4-C5 -27°; C8-C9-N10-O11 -146° | 0.23
- 4: C2-C3-C4-C5 -26°; C8-C9-N10-O11 -175° | 1.00
- 5: C2-C3-C4-C5 -157°; C8-C9-N10-O11 -107° | 1.21

O=C1[C@H](CCO)CC[C@H]1C1CCC1:

- 1: C2-C3-C4-C5 71°; C3-C4-C5-O6 -79°; C4-C5-O6-H19 52°; C8-C9-C10-C11 -51°; hydrogen bond O6-H···O1 1.86 Å | 0.00
- 2: C2-C3-C4-C5 -72°; C3-C4-C5-O6 48°; C4-C5-O6-H19 52°; C8-C9-C10-C11 -170° | 0.05
- 3: C2-C3-C4-C5 73°; C3-C4-C5-O6 -80°; C4-C5-O6-H19 49°; C8-C9-C10-C11 180°; hydrogen bond O6-H···O1 1.86 Å | 0.34
- 4: C2-C3-C4-C5 47°; C3-C4-C5-O6 45°; C4-C5-O6-H19 -82°; C8-C9-C10-C11 -48°; hydrogen bond O6-H···O1 2.09 Å | 0.90
- 5: C2-C3-C4-C5 48°; C3-C4-C5-O6 45°; C4-C5-O6-H19 -82°; C8-C9-C10-C11 73°; hydrogen bond O6-H···O1 2.09 Å | 1.35

O=C1[C@H](CCO)CC[C@H]1[C@@H]1CO1:

- 1: C2-C3-C4-C5 -74°; C3-C4-C5-O6 48°; C4-C5-O6-H18 52°; C8-C9-C10-C11 142° | 0.00
- 2: C2-C3-C4-C5 72°; C3-C4-C5-O6 -82°; C4-C5-O6-H18 47°; C8-C9-C10-C11 142°; hydrogen bond O6-H···O1 1.87 Å | 0.20
- 3: C2-C3-C4-C5 50°; C3-C4-C5-O6 47°; C4-C5-O6-H18 -79°; C8-C9-C10-C11 149°; hydrogen bond O6-H···O1 2.12 Å | 0.72
- 4: C2-C3-C4-C5 78°; C3-C4-C5-O6 65°; C4-C5-O6-H18 -168°; C8-C9-C10-C11 144° | 1.65
- 5: C2-C3-C4-C5 178°; C3-C4-C5-O6 -58°; C4-C5-O6-H18 -178°; C8-C9-C10-C11 142° | 1.67

O=C1[C@H](CCO)CC[C@H]1OC(F)(F)F:

- 1: C2-C3-C4-C5 -71°; C3-C4-C5-O6 46°; C4-C5-O6-H20 63°; C8-C9-O10-C11 -128°; C9-O10-C11-F12 -58° | 0.00
- 2: C2-C3-C4-C5 69°; C3-C4-C5-O6 -79°; C4-C5-O6-H20 59°; C8-C9-O10-C11 -125°; C9-O10-C11-F12 61°; hydrogen bond O6-H···O1 1.91 Å | 0.96
- 3: C2-C3-C4-C5 -72°; C3-C4-C5-O6 46°; C4-C5-O6-H20 61°; C8-C9-O10-C11 48°; C9-O10-C11-F12 41° | 1.39
- 4: C2-C3-C4-C5 172°; C3-C4-C5-O6 -58°; C4-C5-O6-H20 -67°; C8-C9-O10-C11 -96°; C9-O10-C11-F12 -64° | 1.72
- 5: C2-C3-C4-C5 -68°; C3-C4-C5-O6 54°; C4-C5-O6-H20 54°; C8-C9-O10-C11 -180°; C9-O10-C11-F12 -74° | 1.77

O=C1[C@H](CCO)CC[C@@H]1OC(F)(F)F:

- 1: C2-C3-C4-C5 -68°; C3-C4-C5-O6 51°; C4-C5-O6-H20 56°; C8-C9-O10-C11 132°; C9-O10-C11-F12 56° | 0.00
- 2: C2-C3-C4-C5 71°; C3-C4-C5-O6 -80°; C4-C5-O6-H20 57°; C8-C9-O10-C11 143°; C9-O10-C11-F12 59°; hydrogen bond O6-H···O1 1.91 Å | 1.09
- 3: C2-C3-C4-C5 73°; C3-C4-C5-O6 62°; C4-C5-O6-H20 -166°; C8-C9-O10-C11 129°; C9-O10-C11-F12 59° | 1.40
- 4: C2-C3-C4-C5 -73°; C3-C4-C5-O6 48°; C4-C5-O6-H20 59°; C8-C9-O10-C11 167°; C9-O10-C11-F12 -51° | 1.60
- 5: C2-C3-C4-C5 159°; C3-C4-C5-O6 61°; C4-C5-O6-H20 178°; C8-C9-O10-C11 135°; C9-O10-C11-F12 -65° | 1.64